Computed positions (Å) and forces (eV/Å, ±0.009), one bond to hydrogen stretched or pressed. Atoms in the order of the SMILES, hydrogens last

molecule             bond    relaxed length (Å)  length (Å)  force on H, away from its neighbour (eV/Å)  energy above the relaxed shape (eV)
CCOC(=O)CS(C)(=O)=O  C6–H17  1.088               0.957       6.466                                       0.370

## CCOC(=O)CS(C)(=O)=O

C1: at (-2.318, -0.512, -1.540); force (0.015, -0.008, -0.001)
C2: at (-2.498, 0.485, -0.421); force (-0.013, 0.003, 0.008)
O3: at (-1.541, 0.231, 0.634); force (-0.005, -0.026, 0.036)
C4: at (-0.329, 0.742, 0.449); force (0.113, 0.086, -0.092)
O5: at (-0.006, 1.459, -0.466); force (-0.025, -0.010, -0.005)
C6: at (0.621, 0.295, 1.529); force (2.898, 3.048, -4.534)
S7: at (1.797, -0.886, 0.877); force (0.107, 0.042, -0.057)
C8: at (2.848, 0.085, -0.152); force (0.020, -0.042, 0.006)
O9: at (2.561, -1.362, 1.991); force (-0.046, 0.022, -0.017)
O10: at (1.070, -1.802, 0.051); force (-0.019, -0.007, 0.003)
H11: at (-2.409, -1.528, -1.162); force (-0.002, 0.001, -0.002)
H12: at (-3.081, -0.350, -2.299); force (-0.002, 0.003, -0.003)
H13: at (-1.340, -0.399, -2.002); force (-0.007, 0.004, 0.002)
H14: at (-3.462, 0.379, 0.066); force (0.002, -0.005, -0.002)
H15: at (-2.371, 1.508, -0.766); force (0.005, 0.003, -0.002)
H16: at (1.179, 1.138, 1.929); force (0.026, 0.022, -0.079)
H17: at (0.173, -0.176, 2.232); force (-3.046, -3.162, 4.747)
H18: at (3.524, -0.625, -0.623); force (-0.002, 0.009, 0.003)
H19: at (3.400, 0.784, 0.469); force (0.000, 0.002, 0.003)
H20: at (2.241, 0.599, -0.891); force (-0.016, 0.012, -0.015)